Conformers (computed, gas phase, atoms numbered as in the SMILES, hydrogens last, ±0.1 kcal/mol)

O=C(N[C@H]1C[C@@H](/N=C\c2nn[nH]n2)C1(Br)Br)N1CCCCCSC1

conformer,shape,ΔE (kcal/mol)
1,O1-C2-N3-C4 -9°; C2-N3-C4-C5 171°; C5-C6-N7-C8 -171°; N7-C8-C9-N10 -2°; O1-C2-N17-C18 5°,0.00
2,O1-C2-N3-C4 -9°; C2-N3-C4-C5 163°; C5-C6-N7-C8 -148°; N7-C8-C9-N10 -177°; O1-C2-N17-C18 9°,0.38
3,O1-C2-N3-C4 -13°; C2-N3-C4-C5 136°; C5-C6-N7-C8 -86°; N7-C8-C9-N10 -176°; O1-C2-N17-C18 176°,0.52
4,O1-C2-N3-C4 -13°; C2-N3-C4-C5 148°; C5-C6-N7-C8 -145°; N7-C8-C9-N10 180°; O1-C2-N17-C18 179°,1.63

O=C(N[C@@H]1C[C@H](NC[C@]23COCC[C@H]2CCN3)C1)c1cnns1

conformer,shape,ΔE (kcal/mol)
1,O1-C2-N3-C4 -4°; C2-N3-C4-C5 -99°; C5-C6-N7-C8 65°; C6-N7-C8-C9 -168°; N7-C8-C9-C10 -61°; C8 on C9 equatorial; N17 on C9 axial; C15 on C14 equatorial,0.00
2,O1-C2-N3-C4 2°; C2-N3-C4-C5 -164°; C5-C6-N7-C8 82°; C6-N7-C8-C9 -155°; N7-C8-C9-C10 62°; C8 on C9 axial; N17 on C9 equatorial; C15 on C14 axial; hydrogen bond N3-H···O11 2.19 Å,0.02
3,O1-C2-N3-C4 2°; C2-N3-C4-C5 -153°; C5-C6-N7-C8 65°; C6-N7-C8-C9 175°; N7-C8-C9-C10 71°; C8 on C9 equatorial; N17 on C9 axial; C15 on C14 equatorial,2.76
4,O1-C2-N3-C4 2°; C2-N3-C4-C5 -153°; C5-C6-N7-C8 -171°; C6-N7-C8-C9 177°; N7-C8-C9-C10 -167°,2.81
5,O1-C2-N3-C4 -5°; C2-N3-C4-C5 -91°; C5-C6-N7-C8 73°; C6-N7-C8-C9 179°; N7-C8-C9-C10 -168°,2.86

O=C(N[C@@H]1C[C@@H](NC[C@]23COCC[C@@H]2CCN3)C1)c1cnns1

conformer,shape,ΔE (kcal/mol)
1,O1-C2-N3-C4 -1°; C2-N3-C4-C5 -105°; C5-C6-N7-C8 -82°; C6-N7-C8-C9 -178°; N7-C8-C9-C10 -68°; C8 on C9 axial; N17 on C9 equatorial; C15 on C14 equatorial,0.00
2,O1-C2-N3-C4 3°; C2-N3-C4-C5 -76°; C5-C6-N7-C8 -73°; C6-N7-C8-C9 -176°; N7-C8-C9-C10 -68°; C8 on C9 axial; N17 on C9 equatorial; C15 on C14 equatorial,0.95
3,O1-C2-N3-C4 4°; C2-N3-C4-C5 -171°; C5-C6-N7-C8 -83°; C6-N7-C8-C9 -175°; N7-C8-C9-C10 66°; C8 on C9 axial; N17 on C9 equatorial; C15 on C14 equatorial; hydrogen bond N7-H···O11 2.18 Å,2.35
4,O1-C2-N3-C4 172°; C2-N3-C4-C5 -144°; C5-C6-N7-C8 44°; C6-N7-C8-C9 173°; N7-C8-C9-C10 -69°; C8 on C9 axial; N17 on C9 equatorial; C15 on C14 equatorial,3.25
5,O1-C2-N3-C4 -166°; C2-N3-C4-C5 171°; C5-C6-N7-C8 168°; C6-N7-C8-C9 -166°; N7-C8-C9-C10 -72°; C8 on C9 axial; N17 on C9 equatorial; C15 on C14 equatorial; hydrogen bond N7-H···N17 2.23 Å,3.33

O=C(N[C@H]1C[C@H](NOCCO)c2c(Cl)cc(F)cc21)n1ncnn1

conformer,shape,ΔE (kcal/mol)
1,O1-C2-N3-C4 -2°; C2-N3-C4-C5 -63°; C5-C6-N7-O8 76°; C6-N7-O8-C9 -146°; N7-O8-C9-C10 67°,0.00
2,O1-C2-N3-C4 -3°; C2-N3-C4-C5 140°; C5-C6-N7-O8 -41°; C6-N7-O8-C9 -141°; N7-O8-C9-C10 62°,0.16
3,O1-C2-N3-C4 -2°; C2-N3-C4-C5 133°; C5-C6-N7-O8 -41°; C6-N7-O8-C9 -118°; N7-O8-C9-C10 168°; hydrogen bond O11-H···O1 2.29 Å,0.58
4,O1-C2-N3-C4 0°; C2-N3-C4-C5 -62°; C5-C6-N7-O8 78°; C6-N7-O8-C9 -133°; N7-O8-C9-C10 -74°,2.27
5,O1-C2-N3-C4 4°; C2-N3-C4-C5 88°; C5-C6-N7-O8 75°; C6-N7-O8-C9 -132°; N7-O8-C9-C10 177°,3.34

O=C(N[C@H]1C[C@@H](OC(F)(F)F)[C@H](S)CO1)c1nc(O)no1

conformer,shape,ΔE (kcal/mol)
1,O1-C2-N3-C4 -3°; C2-N3-C4-C5 83°; C5-C6-O7-C8 -102°; C6-O7-C8-F9 179°; C6-C12-S13-H28 -63°; N3 on C4 equatorial; O7 on C6 equatorial; S13 on C12 equatorial,0.00
2,O1-C2-N3-C4 -3°; C2-N3-C4-C5 82°; C5-C6-O7-C8 -104°; C6-O7-C8-F9 -62°; C6-C12-S13-H28 180°; N3 on C4 equatorial; O7 on C6 equatorial; S13 on C12 equatorial,1.44
3,O1-C2-N3-C4 -9°; C2-N3-C4-C5 150°; C5-C6-O7-C8 -102°; C6-O7-C8-F9 -62°; C6-C12-S13-H28 -66°; N3 on C4 equatorial; O7 on C6 equatorial; S13 on C12 equatorial,1.73
4,O1-C2-N3-C4 -3°; C2-N3-C4-C5 81°; C5-C6-O7-C8 -98°; C6-O7-C8-F9 177°; C6-C12-S13-H28 60°; N3 on C4 equatorial; O7 on C6 equatorial; S13 on C12 equatorial,1.91
5,O1-C2-N3-C4 -3°; C2-N3-C4-C5 88°; C5-C6-O7-C8 -97°; C6-O7-C8-F9 177°; C6-C12-S13-H28 59°; N3 on C4 equatorial; O7 on C6 equatorial; S13 on C12 equatorial,2.26

O=C(N[C@H]1C[C@H]([N+](=O)[O-])CN1)c1cccnc1

conformer,shape,ΔE (kcal/mol)
1,O1-C2-N3-C4 -6°; C2-N3-C4-C5 79°; C5-C6-N7-O8 -52°; O1-C2-C12-C13 17°,0.00
2,O1-C2-N3-C4 7°; C2-N3-C4-C5 -42°; C5-C6-N7-O8 -51°; O1-C2-C12-C13 -151°,0.18
3,O1-C2-N3-C4 1°; C2-N3-C4-C5 -59°; C5-C6-N7-O8 -51°; O1-C2-C12-C13 -21°,0.40
4,O1-C2-N3-C4 3°; C2-N3-C4-C5 -64°; C5-C6-N7-O8 -40°; O1-C2-C12-C13 156°; hydrogen bond N11-H···O1 2.22 Å,0.50
5,O1-C2-N3-C4 -6°; C2-N3-C4-C5 80°; C5-C6-N7-O8 23°; O1-C2-C12-C13 18°,0.73